## Proton affinity by substituent, computed (gas phase, 298.15 K, from a machine-learned potential, ±0.7 kcal/mol)

substituent: molecule | product | proton affinity (kcal/mol)
fluoro: CC(=O)Oc1cccc(S(=O)(=O)NCF)c1 | CC(=O)Oc1cccc(S(=O)(=[OH+])NCF)c1 | 193.7
bromo: CC(=O)Oc1cccc(S(=O)(=O)NCBr)c1 | CC(=O)Oc1cccc(S(=O)(=[OH+])NCBr)c1 | 195.3
ethynyl: C#CCNS(=O)(=O)c1cccc(OC(C)=O)c1 | C#CCNS(=O)(=[OH+])c1cccc(OC(C)=O)c1 | 196.2
hydroxy: CC(=O)Oc1cccc(S(=O)(=O)NCO)c1 | CC(=O)Oc1cccc(S(=O)(=[OH+])NCO)c1 | 199.3
carboxy: CC(=O)Oc1cccc(S(=O)(=O)NCC(=O)O)c1 | CC(=O)Oc1cccc(S(=O)(=[OH+])NCC(=O)O)c1 | 200.0
vinyl: C=CCNS(=O)(=O)c1cccc(OC(C)=O)c1 | C=CCNS(=O)(=[OH+])c1cccc(OC(C)=O)c1 | 200.2
isopropyl: CC(=O)Oc1cccc(S(=O)(=O)NCC(C)C)c1 | CC(=O)Oc1cccc(S(=O)(=[OH+])NCC(C)C)c1 | 201.3
hydroxymethyl: CC(=O)Oc1cccc(S(=O)(=O)NCCO)c1 | CC(=O)Oc1cccc(S(=O)(=[OH+])NCCO)c1 | 207.9